Calculated conformers of O=C(Nc1ccccc1)[C@]12CC[C@]13COCO[C@@H]3C2 (isolated molecules, atoms numbered as in the SMILES, hydrogens last, ±0.004 eV)

conformer	shape	relative energy (eV)
1	O1-C2-N3-C4 -1°; C2-N3-C4-C5 175°; O1-C2-C10-C11 -39°; hydrogen bond N3-H···O15 2.05 Å	0.000
2	O1-C2-N3-C4 2°; C2-N3-C4-C5 -8°; O1-C2-C10-C11 -8°; hydrogen bond N3-H···O17 2.14 Å	0.016